# Bonds broken and formed (computed, gas phase, 298.15 K, bond dissociation enthalpies in kcal/mol, ±0.5 kcal/mol)

CC(=O)OCC=CCCN + [H][H] (hydrogen) -> C=CCOC(C)=O + CCN (ethylamine): ΔH -6.2 kcal/mol
  broken: C-C in CC(=O)OCC=CCCN 102.7, H-H in [H][H] (hydrogen) 104.1
  formed: C-H in C=CCOC(C)=O 111.3, C-H in CCN (ethylamine) 101.7